Spiral of single atoms of C and H, C14H14, computed

Start (Å):
H (-0.91, 0.00, 0.09); H (-0.72, -0.82, 0.03); H (0.03, -1.37, -0.01); H (0.89, -1.05, 0.01); H (1.66, -0.57, -0.04); H (1.79, 0.39, 0.04); C (1.50, 1.19, -0.08); H (0.89, 1.85, 0.03); C (0.03, 2.16, 0.01); H (-0.89, 2.15, -0.03); H (-1.84, 1.87, 0.04); C (-2.38, 1.12, 0.08); C (-2.70, 0.22, 0.09); C (-2.62, -0.73, 0.05); C (-2.33, -1.61, -0.08); H (-1.82, -2.33, 0.05); H (-1.03, -2.75, 0.13); C (-0.17, -3.07, -0.02); H (0.81, -3.12, 0.00); H (1.64, -2.81, 0.09); C (2.46, -2.30, -0.00); C (3.07, -1.58, 0.03); C (3.48, -0.77, -0.03); C (3.69, 0.17, 0.02); H (3.48, 1.10, 0.01); C (3.19, 1.92, 0.01); C (2.60, 2.63, -0.04); C (2.10, 3.26, -0.08)

Relaxed: C5H3, 2 C4H2, CH3 and 2 H2
Energy released: 2972 kcal/mol, ±2%

Relaxed positions (Å):
H (-0.31, -0.41, 1.59); H (0.09, -0.90, 1.98); H (-1.14, -3.02, 0.34); H (0.07, -1.23, -1.66); H (0.73, -1.57, -1.59); H (2.49, 0.47, -0.79); C (2.37, 1.05, 0.11); H (2.62, 0.60, 1.06); C (0.29, 5.77, -0.15); H (-0.18, 6.72, -0.20); H (-1.30, 3.14, -0.65); C (-1.73, 2.17, -0.69); C (-2.22, 1.06, -0.72); C (-2.77, -0.20, -0.76); C (-3.24, -1.31, -0.79); H (-3.65, -2.29, -0.81); H (-1.45, -4.73, 1.01); C (-1.14, -4.09, 0.20); H (-0.89, -4.51, -0.75); H (1.37, -3.62, 0.74); C (2.28, -3.06, 0.70); C (3.30, -2.41, 0.66); C (4.44, -1.65, 0.59); C (5.42, -0.95, 0.54); H (6.29, -0.34, 0.48); C (1.88, 2.32, 0.05); C (1.42, 3.46, -0.01); C (0.84, 4.69, -0.08)

Heated to 2200 K, 1.5 ps at each temperature: C6H6, 2 C4H2 and 2 H2 (hydrogen)


Star of single atoms of C and H, C10H10

Start (Å):
C (-0.34, 2.92, -0.05); H (-0.66, 1.76, 0.11); C (-1.11, 0.80, -0.05); H (-1.52, -0.44, 0.04); C (-1.79, -1.36, -0.03); H (-2.10, -2.49, 0.05); C (-0.95, -2.32, -0.09); H (-0.18, -1.65, 0.03); C (0.75, -0.94, -0.02); H (1.70, -0.31, -0.05); C (2.73, 0.50, -0.04); H (3.55, 0.99, 0.13); C (1.65, 1.22, -0.05); H (0.52, 1.23, 0.05); C (-1.69, 1.18, -0.07); H (-2.90, 1.21, -0.06); C (-2.70, 0.53, 0.01); H (0.90, -2.29, -0.01); C (1.96, -2.84, -0.04); H (1.71, -1.45, -0.05)

Relaxed: C4H2, C2H4 and 2 C2H2
Energy released: 93.1 eV, ±2%